## Isomers (calculated, isolated molecules, 298.15 K)

### C11H15BN4O5 (±0.04 eV)

isomer                                    enthalpy above the lowest of these (eV)
OCCOB(O)c1[nH]nnc1[C@@H](O)OCc1ccccn1     0.000
CN(c1ccc([C@@H](CO)B(O)O)c(CO)c1)c1nnon1  1.453

### C5H6BrFO (±0.008 eV)

isomer           enthalpy above the lowest of these (eV)
C=C(Br)CO/C=C\F  0.000
C=C(Br)CO/C=C/F  0.033

### C16H26ClNO3S (±0.014 eV)

isomer                                                        enthalpy above the lowest of these (eV)
CC(=O)C[C@@H]1NCC[C@@H](Cl)C[C@@H]1C(=O)O[C@@H]1CCCS[C@@H]1C  0.000
CC(=O)C[C@@H]1NCC[C@@H](Cl)C[C@H]1C(=O)O[C@H]1CCCS[C@@H]1C    0.009
CC(=O)C[C@@H]1NCC[C@@H](Cl)C[C@H]1C(=O)O[C@@H]1CCCS[C@H]1C    0.020
CC(=O)C[C@@H]1NCC[C@@H](Cl)C[C@H]1C(=O)O[C@H]1CCCS[C@H]1C     0.079

### C7H14N2 (±0.008 eV)

isomer             enthalpy above the lowest of these (eV)
C=C(/C=C/CN)N(C)C  0.000
C=C(/C=C\CN)N(C)C  0.051

### C8H13NS2 (±0.009 eV)

isomer                           enthalpy above the lowest of these (eV)
C1CS[C@@]23N[C@@H]2SCC[C@@H]3C1  0.000
C1CS[C@@]23N[C@@H]2SCC[C@H]3C1   0.105

### C8H11NOS (±0.009 eV)

isomer              enthalpy above the lowest of these (eV)
CC/C(Cc1cccs1)=N\O  0.000
CC/C(Cc1cccs1)=N/O  0.022

### C7H8O (±0.008 eV)

isomer            enthalpy above the lowest of these (eV)
C=C(C)/C=C/C=C=O  0.000
C=C(C)/C=C\C=C=O  0.146

### C9H15NO (±0.009 eV)

isomer             enthalpy above the lowest of these (eV)
CC#CC/N=C(\CCC)OC  0.000
CC#CC/N=C(/CCC)OC  0.217